# Deprotonation enthalpies, computed (isolated molecules, 298.15 K, machine-learned potential, ±1.9 kJ/mol)

## OCCC1CCCC1F

| ion formed | atom | deprotonation enthalpy (kJ/mol) |
| --- | --- | --- |
| [O-]CCC1CCCC1F | O | 1542 |

## CSc1nonc1NO

| ion formed | atom | deprotonation enthalpy (kJ/mol) |
| --- | --- | --- |
| CSc1nonc1[N-]O | N | 1433 |
| CSc1nonc1N[O-] | O | 1473 |

## N#CC(C=O)CC=O

| ion formed | atom | deprotonation enthalpy (kJ/mol) |
| --- | --- | --- |
| N#C[C-](C=O)CC=O | C | 1361 |
| N#CC(C=O)[CH-]C=O | C | 1431 |

## CC(=O)OCC1CCC1

| ion formed | atom | deprotonation enthalpy (kJ/mol) |
| --- | --- | --- |
| [CH2-]C(=O)OCC1CCC1 | C | 1551 |

## CSSCCO

| ion formed | atom | deprotonation enthalpy (kJ/mol) |
| --- | --- | --- |
| CSSCC[O-] | O | 1527 |

## O=[N+]([O-])C1CCCS1

| ion formed | atom | deprotonation enthalpy (kJ/mol) |
| --- | --- | --- |
| O=[N+]([O-])[C-]1CCCS1 | C | 1470 |

## CC1CCCC(S)C1

| ion formed | atom | deprotonation enthalpy (kJ/mol) |
| --- | --- | --- |
| CC1CCCC([S-])C1 | S | 1476 |

## CCC(=O)C=C(C)O

| ion formed | atom | deprotonation enthalpy (kJ/mol) |
| --- | --- | --- |
| CCC(=O)C=C(C)[O-] | O | 1443 |

## C=CC(=O)OCCN

| ion formed | atom | deprotonation enthalpy (kJ/mol) |
| --- | --- | --- |
| C=CC(=O)OCC[NH-] | N | 1631 |

## COCC([SiH3])C#N

| ion formed | atom | deprotonation enthalpy (kJ/mol) |
| --- | --- | --- |
| COC[C-]([SiH3])C#N | C | 1460 |